A distorted molecule: calculated positions (bohr), displacements from the relaxed shape (bohr), forces (hartree/bohr, ±0.00018) and work on the way back, half of force times distance (hartree); atoms in the order of the SMILES, hydrogens last

C=S

{"atoms": ["C", "S", "H", "H"],
 "positions": [[0.034, 0.053, 0.041], [-0.266, -2.518, 0.981], [1.561, 1.281, 0.52], [-1.366, 1.036, -1.364]],
 "displacements": [[0.012, -0.152, 0.119], [0.005, 0.109, -0.008], [0.018, -0.155, -0.014], [-0.073, 0.051, 0.08]],
 "forces": [[-0.0149, 0.175, -0.0894], [-0.0201, -0.1672, 0.0611], [0.0119, 0.0095, 0.0042], [0.023, -0.0173, 0.0241]],
 "work": [[0.0187], [0.0094], [0.0007], [0.0003]]}

Sum of the work: 0.0291 hartree. Energy above the relaxed shape: 0.0262 hartree